Computed enthalpies of homolysis (isolated molecules, 298.15 K, ±0.6 kcal/mol):

COc1cccc(NC(=O)Cc2ccccc2)c1

bond	radicals formed	enthalpy of homolysis (kcal/mol)
C-O	methyl radical, [CH3] + [O]c1cccc(NC(=O)Cc2ccccc2)c1	65.7
C-C	COc1cccc(N[C]=O)c1 + benzyl radical, [CH2]c1ccccc1	76.6
C-N	COc1cccc([NH])c1 + O=[C]Cc1ccccc1	85.4
C-H	COc1cccc(NC(=O)[CH]c2ccccc2)c1 + hydrogen atom, [H]	89.3
N-H	COc1cccc([N]C(=O)Cc2ccccc2)c1 + hydrogen atom, [H]	95.3
C-H	[CH2]Oc1cccc(NC(=O)Cc2ccccc2)c1 + hydrogen atom, [H]	98.0
C-C	[CH2]C(=O)Nc1cccc(OC)c1 + phenyl radical, [c]1ccccc1	100.0
C-O	methoxy radical, C[O] + O=C(Cc1ccccc1)Nc1c[c]ccc1	102.6
C-N	COc1c[c]ccc1 + [NH]C(=O)Cc1ccccc1	112.2
C-H	COc1[c]c(NC(=O)Cc2ccccc2)ccc1 + hydrogen atom, [H]	112.7
C-H	COc1c[c]cc(NC(=O)Cc2ccccc2)c1 + hydrogen atom, [H]	112.8
C-H	COc1cccc(NC(=O)Cc2c[c]ccc2)c1 + hydrogen atom, [H]	112.8
C-H	COc1cccc(NC(=O)Cc2[c]cccc2)c1 + hydrogen atom, [H]	112.9
C-H	COc1cccc(NC(=O)Cc2cc[c]cc2)c1 + hydrogen atom, [H]	113.1
C-H	COc1[c]ccc(NC(=O)Cc2ccccc2)c1 + hydrogen atom, [H]	114.1
C-H	COc1cc[c]c(NC(=O)Cc2ccccc2)c1 + hydrogen atom, [H]	114.3

CC(CO)c1nnsn1

bond	radicals formed	enthalpy of homolysis (kcal/mol)
C-C	C[CH]c1nnsn1 + [CH2]O	76.4
C-C	methyl radical, [CH3] + OC[CH]c1nnsn1	81.2
C-H	C[C](CO)c1nnsn1 + hydrogen atom, [H]	88.7
C-H	CC([CH]O)c1nnsn1 + hydrogen atom, [H]	95.9
C-O	[CH2]C(C)c1nnsn1 + hydroxyl radical, [OH]	96.5
C-H	[CH2]C(CO)c1nnsn1 + hydrogen atom, [H]	102.5
O-H	CC(C[O])c1nnsn1 + hydrogen atom, [H]	106.8
C-C	C[CH]CO + [c]1nnsn1	110.6